Enthalpies of homolysis, computed (gas phase, 298.15 K, from a machine-learned potential, ±2 kJ/mol)

CC(C)CC#CC(F)F:

bond	radicals formed	enthalpy of homolysis (kJ/mol)
C-C	[CH2]C(C)C + [C]#CC(F)F	536
C-C	[C]#CCC(C)C + F[CH]F	516
C-F	CC(C)CC#C[CH]F + [F]	448
C-H	[CH2]C(C)CC#CC(F)F + [H]	427
C-H	C[C](C)CC#CC(F)F + [H]	410
C-H	CC(C)CC#C[C](F)F + [H]	396
C-C	[CH3] + C[CH]CC#CC(F)F	377
C-H	CC(C)[CH]C#CC(F)F + [H]	377
C-C	C[CH]C + [CH2]C#CC(F)F	329

CC(C[N+](=O)[O-])C(=O)O:

bond	radicals formed	enthalpy of homolysis (kJ/mol)
O-H	CC(C[N+](=O)[O-])C([O])=O + [H]	464
C-O	CC([C]=O)C[N+](=O)[O-] + [OH]	459
C-H	[CH2]C(C[N+](=O)[O-])C(=O)O + [H]	428
C-H	CC([CH][N+](=O)[O-])C(=O)O + [H]	409
C-H	C[C](C[N+](=O)[O-])C(=O)O + [H]	384
C-C	C[CH]C[N+](=O)[O-] + O=[C]O	377
C-C	[CH3] + O=C(O)[CH]C[N+](=O)[O-]	359
C-C	C[CH]C(=O)O + [CH2][N+](=O)[O-]	343
C-N	[CH2]C(C)C(=O)O + O=[N+][O-]	257

CC(O)CCBr:

bond	radicals formed	enthalpy of homolysis (kJ/mol)
O-H	CC([O])CCBr + [H]	444
C-H	[CH2]C(O)CCBr + [H]	428
C-H	CC(O)C[CH]Br + [H]	413
C-H	CC(O)[CH]CBr + [H]	410
C-O	C[CH]CCBr + [OH]	403
C-H	C[C](O)CCBr + [H]	395
C-C	[CH2]C(C)O + [CH2]Br	382
C-C	[CH3] + O[CH]CCBr	366
C-C	C[CH]O + [CH2]CBr	356
C-Br	[CH2]CC(C)O + [Br]	298

C#CCC(C)=NC:

bond	radicals formed	enthalpy of homolysis (kJ/mol)
C-H	[C]#CCC(C)=NC + [H]	558
C-C	[C]#C + [CH2]C(C)=NC	476
C-H	C#CCC([CH2])=NC + [H]	384
C-C	C#CC[C]=NC + [CH3]	373
C-H	C#CCC(C)=N[CH2] + [H]	367
C-H	C#C[CH]C(C)=NC + [H]	339
C-C	C#C[CH2] + C[C]=NC	313
C-N	C#CCC(C)=[N] + [CH3]	304

C=CCOP(OC)OC:

bond	radicals formed	enthalpy of homolysis (kJ/mol)
C-H	[CH]=CCOP(OC)OC + [H]	468
C-H	C=[C]COP(OC)OC + [H]	456
C-C	[CH]=C + [CH2]OP(OC)OC	412
C-H	[CH2]OP(OC)OCC=C + [H]	410
O-P	C=CC[O] + CO[P]OC	401
O-P	C=CCO[P]OC + C[O]	400
C-H	C=C[CH]OP(OC)OC + [H]	340
C-O	C=CCOP([O])OC + [CH3]	242
C-O	[CH2]C=C + COP([O])OC	183

ClCC#CCBr:

bond	radicals formed	enthalpy of homolysis (kJ/mol)
C-C	[C]#CCCl + [CH2]Br	512
C-C	[CH2]Cl + [C]#CCBr	505
C-H	ClCC#C[CH]Br + [H]	370
C-H	Cl[CH]C#CCBr + [H]	361
C-Cl	[Cl] + [CH2]C#CCBr	289
C-Br	[CH2]C#CCCl + [Br]	236

c1cc(C2CC2)ccn1:

bond	radicals formed	enthalpy of homolysis (kJ/mol)
C-C	[c]1ccncc1 + [CH]1CC1	472
C-H	[c]1cnccc1C1CC1 + [H]	471
C-H	[CH]1CC1c1ccncc1 + [H]	454
C-H	[c]1cc(C2CC2)ccn1 + [H]	448
C-H	c1cc([C]2CC2)ccn1 + [H]	413

O=CC1CCCCCS1:

bond	radicals formed	enthalpy of homolysis (kJ/mol)
C-H	O=CC1CC[CH]CCS1 + [H]	409
C-H	O=CC1C[CH]CCCS1 + [H]	407
C-H	O=CC1CCC[CH]CS1 + [H]	407
C-H	O=CC1[CH]CCCCS1 + [H]	399
C-H	O=CC1CCCC[CH]S1 + [H]	390
C-H	O=[C]C1CCCCCS1 + [H]	380
C-H	O=C[C]1CCCCCS1 + [H]	331
C-C	[CH]=O + [CH]1CCCCCS1	314